Enthalpies of isomers of C12H16, calculated (gas phase, 298.15 K, from a machine-learned potential, ±0.01 eV)

isomer: enthalpy above the lowest of these (eV)
- CC(C)(C)[C@H]1C=CC2=CC=C[C@@H]21: 0.000
- CC(C)(C)[C@H]1C=CC2=CC=C[C@H]21: 0.024